Calculated geometry and vibrations (isolated molecules, Å, at the energy minimum)

**C=COc1ccc(CCO)c(B(O)O)c1O, C10H13BO5**

Vibrational wavenumbers, cm⁻¹: 42, 56, 74, 84, 95, 117, 146, 169, 193, 218, 228, 253, 318, 337, 346, 373, 388, 401, 474, 500, 537, 552, 581, 606, 616, 646, 663, 693, 706, 751, 792, 834, 842, 846, 866, 890, 929, 958, 964, 996, 1020, 1044, 1060, 1097, 1126, 1167, 1180, 1187, 1215, 1260, 1276, 1283, 1310, 1326, 1342, 1361, 1375, 1396, 1427, 1431, 1448, 1465, 1496, 1525, 1541, 1625, 1658, 1700, 3026, 3054, 3076, 3108, 3170, 3175, 3200, 3205, 3277, 3615, 3676, 3846, 3873
Zero-point energy: 602.5 kJ/mol
Entropy at 298.15 K (vibrations below 60 cm^-1 counted as 60): 526.1 J/(mol K)
Rotational constants (GHz): 0.927, 0.337, 0.264

29
C=COc1ccc(CCO)c(B(O)O)c1O
H 0.6450 0.2166 3.9477
C -1.5367 -3.2214 -0.0148
H -0.1258 -2.4230 2.1138
C 0.7566 0.9030 0.1550
O 0.4793 0.5464 3.0612
H -0.1728 0.7972 -3.0929
C 2.2261 4.3836 -1.8015
H -2.1492 -1.7186 1.3744
H -1.2795 -3.3060 -1.0724
C -0.9736 -0.7560 -0.1699
C -1.9598 -1.7997 0.3047
H -0.0561 -4.3953 0.5561
B 0.1096 -0.4763 2.2108
C -1.0085 -0.4286 -1.5216
C -0.0684 -0.1046 0.6938
O 1.5753 2.1279 -1.7618
H 2.1076 5.3869 -1.4276
H 2.9627 4.1851 -2.5645
O -0.0127 -1.7048 2.7565
O -0.3981 -3.5320 0.7887
C 0.7159 1.2069 -1.2110
H 1.4716 1.4384 1.8286
C -0.1577 0.5366 -2.0442
H 0.7237 3.5721 -0.5356
O 1.6433 1.6123 0.8920
C 1.4661 3.4149 -1.3053
H -2.9134 -1.6274 -0.1975
H -1.7197 -0.9206 -2.1729
H -2.3508 -3.9136 0.2103

**C=COc1ccc(OC)c(CC(F)(F)F)c1, C11H11F3O2**

Vibrational wavenumbers, cm⁻¹: 25, 34, 54, 59, 89, 112, 154, 165, 215, 256, 263, 273, 316, 379, 392, 401, 456, 466, 519, 535, 546, 565, 615, 643, 693, 708, 724, 760, 797, 829, 852, 855, 912, 929, 946, 962, 987, 993, 1075, 1110, 1140, 1162, 1180, 1184, 1209, 1215, 1254, 1286, 1294, 1305, 1316, 1344, 1360, 1395, 1432, 1463, 1477, 1482, 1507, 1517, 1545, 1645, 1660, 1680, 3025, 3087, 3095, 3150, 3161, 3176, 3194, 3206, 3218, 3226, 3274
Zero-point energy: 535.5 kJ/mol
Entropy at 298.15 K (vibrations below 60 cm^-1 counted as 60): 518.3 J/(mol K)
Rotational constants (GHz): 0.657, 0.411, 0.283

27
C=COc1ccc(OC)c(CC(F)(F)F)c1
F -1.4853 -0.9035 2.4396
H 0.3781 0.9337 2.7894
C 0.4872 -2.8464 -2.2039
H 2.2102 -2.6014 -3.4149
F -0.0591 -1.2524 4.0171
H -1.5807 3.6946 0.2484
C 1.0711 -0.1867 -1.5502
C 0.6641 0.0597 2.2103
C 0.1605 0.7487 -1.9995
O 1.8520 -0.8674 -2.4663
H -0.2095 -2.4166 -1.5012
F 0.1655 -2.2467 2.1187
C -2.0546 2.8940 0.8185
H 1.6954 -0.1959 2.4468
C 1.2452 -0.4031 -0.1889
H 1.9606 -1.1435 0.1429
C -0.5843 1.4866 -1.0810
C 0.5015 0.3121 0.7382
H -1.2872 2.2202 -1.4426
H 0.0390 0.9059 -3.0613
C -0.4198 1.2681 0.2827
H 0.3547 -3.8726 -2.5055
C -0.1872 -1.0885 2.6936
O -1.1025 1.9397 1.2479
H -2.8330 2.4267 0.2139
H -2.4940 3.3032 1.7216
C 1.5122 -2.1686 -2.7142

**C=COc1cccc(N[C@@H](CCO)NN[C@H]2CCCN2)c1, C15H24N4O2**

Vibrational wavenumbers, cm⁻¹: 14, 23, 36, 46, 54, 62, 80, 92, 99, 129, 171, 190, 198, 222, 232, 251, 276, 283, 307, 343, 396, 428, 437, 454, 458, 477, 537, 572, 606, 619, 644, 660, 679, 698, 706, 720, 730, 757, 778, 790, 802, 817, 854, 858, 867, 871, 878, 913, 915, 932, 937, 948, 975, 982, 984, 1010, 1016, 1035, 1041, 1077, 1092, 1102, 1105, 1113, 1137, 1146, 1175, 1179, 1184, 1190, 1225, 1231, 1238, 1240, 1256, 1260, 1291, 1321, 1323, 1330, 1332, 1339, 1347, 1364, 1368, 1386, 1388, 1399, 1414, 1431, 1452, 1463, 1471, 1476, 1481, 1501, 1505, 1513, 1516, 1518, 1535, 1547, 1640, 1658, 1701, 2992, 3020, 3026, 3055, 3064, 3066, 3074, 3082, 3098, 3102, 3110, 3126, 3168, 3174, 3182, 3194, 3214, 3217, 3277, 3451, 3509, 3553, 3560, 3648
Zero-point energy: 1027.7 kJ/mol
Entropy at 298.15 K (vibrations below 60 cm^-1 counted as 60): 626.7 J/(mol K)
Rotational constants (GHz): 0.453, 0.156, 0.142

45
C=COc1cccc(N[C@@H](CCO)NN[C@H]2CCCN2)c1
C 1.9176 2.6567 0.4881
N -1.9246 -0.4483 0.4275
H -1.4574 3.6127 -0.8575
C 1.7811 4.0910 -0.0753
H -1.0217 -0.8031 -2.1228
N 0.4464 4.5940 0.3226
H -1.0816 3.7726 1.4976
C 2.1981 -4.7491 0.1627
H 0.0097 -5.2711 1.4117
H 0.5357 5.2551 1.0802
O 0.3431 1.5822 -2.6452
H 3.7534 -6.1298 0.1635
H -2.9239 -0.4782 0.2814
C -1.3905 -1.7243 0.6195
H 1.8623 4.0897 -1.1606
H 0.2673 2.1665 -1.8758
H -0.2184 0.4944 -0.2571
C -1.7293 -3.9928 1.3805
C -0.3849 -4.2967 1.1681
H -2.5856 0.0217 -2.0934
C -0.0495 -2.0217 0.3858
H 0.6424 -1.2978 -0.0168
N -0.9362 2.8672 -0.4122
C -1.2889 0.5014 -0.4645
H -2.0416 1.7961 0.8794
O 1.7761 -3.4782 0.4406
H -1.0108 0.7889 -3.9232
H 4.1104 -4.5033 0.9968
C -0.9928 1.1975 -2.9142
N -1.8560 1.8097 -0.1204
C 0.7029 2.4983 1.4067
C -0.3155 3.4480 0.7826
H 1.8896 1.9269 -0.3196
H -2.3881 -4.7548 1.7727
H 0.3546 1.4710 1.5032
C 3.4270 -5.1486 0.4668
H 2.5489 4.7586 0.3112
H 0.9290 2.8641 2.4095
C -2.2318 -2.7332 1.1135
H 1.4817 -5.3671 -0.3639
H 2.8537 2.5150 1.0234
H -3.2748 -2.5112 1.2977
C 0.4344 -3.2968 0.6650
C -1.5116 0.1546 -1.9331
H -1.6497 2.0720 -2.9024

**C=COc1cccnc1, C7H7NO**

Vibrational wavenumbers, cm⁻¹: 60, 89, 192, 264, 396, 419, 434, 515, 610, 629, 716, 725, 812, 831, 877, 921, 953, 980, 984, 997, 1037, 1061, 1125, 1182, 1217, 1266, 1290, 1340, 1363, 1430, 1460, 1518, 1625, 1635, 1701, 3170, 3182, 3184, 3188, 3203, 3217, 3279
Zero-point energy: 329.4 kJ/mol
Entropy at 298.15 K (vibrations below 60 cm^-1 counted as 60): 365.0 J/(mol K)
Rotational constants (GHz): 5.027, 1.019, 0.861

16
C=COc1cccnc1
H -3.8572 1.3507 -0.9705
C 0.0696 -0.1921 0.2529
C 2.2532 -0.7305 1.0216
H -3.7959 -0.2785 -0.0700
C -3.2932 0.6020 -0.4390
H 3.7709 -0.5335 -0.4931
C 0.9013 -0.5986 1.2877
C 2.7187 -0.4470 -0.2592
H 2.9410 -1.0422 1.7938
O -1.2671 -0.0929 0.5232
C -1.9967 0.7898 -0.2312
H 0.4823 -0.7969 2.2633
N 1.9227 -0.0671 -1.2577
H -0.0158 0.3318 -1.8350
H -1.4502 1.6558 -0.5828
C 0.6166 0.0492 -1.0040